Relaxed molecules: calculated positions (Å); atoms in the order of the SMILES, hydrogens last

C1: at (-1.774, -1.370, 1.181)
N2: at (-0.372, -0.988, 1.138)
C3: at (0.119, -0.409, 0.120)
C4: at (1.575, -0.013, 0.169)
N5: at (1.685, 1.447, 0.307)
C6: at (-0.649, -0.093, -1.153)
N7: at (-0.377, 1.124, -1.672)
O8: at (-1.425, -0.890, -1.650)
H9: at (-2.419, -0.782, 0.530)
H10: at (-2.108, -1.290, 2.212)
H11: at (-1.856, -2.413, 0.879)
H12: at (2.033, -0.569, 0.989)
H13: at (2.063, -0.297, -0.765)
H14: at (2.653, 1.730, 0.248)
H15: at (1.356, 1.718, 1.226)
H16: at (-0.818, 1.380, -2.537)
H17: at (0.309, 1.714, -1.223)

Bonds of each atom but hydrogen, with their lengths:
C1: N2 1.454, H9 1.089, H10 1.087, H11 1.089
N2: C1 1.454, C3 1.270
C3: N2 1.270, C4 1.510, C6 1.520
C4: C3 1.510, N5 1.471, H12 1.091, H13 1.091
N5: C4 1.471, H14 1.010, H15 1.013
C6: C3 1.520, N7 1.351, O8 1.218
N7: C6 1.351, H16 1.004, H17 1.010
O8: C6 1.218

Double bonds: N2=C3, C6=O8

N2=C3 Z: C1 and C6 on the same side

SMILES: C/N=C(/CN)C(N)=O

C1: at (-2.271, -1.180, -2.412)
C2: at (-1.301, -0.441, -1.877)
C3: at (-0.300, -0.949, -0.891)
C4: at (-0.460, -0.365, 0.503)
N5: at (-1.518, 0.197, 0.937)
C6: at (0.732, -0.492, 1.409)
C7: at (1.851, 0.496, 1.064)
C8: at (1.418, 1.948, 1.215)
H9: at (-2.975, -0.762, -3.117)
H10: at (-2.381, -2.227, -2.160)
H11: at (-1.224, 0.608, -2.144)
H12: at (0.713, -0.739, -1.243)
H13: at (-0.374, -2.037, -0.805)
H14: at (-2.235, 0.209, 0.210)
H15: at (0.395, -0.319, 2.431)
H16: at (1.119, -1.513, 1.345)
H17: at (2.698, 0.294, 1.721)
H18: at (2.206, 0.318, 0.047)
H19: at (2.250, 2.625, 1.030)
H20: at (1.041, 2.134, 2.220)
H21: at (0.616, 2.195, 0.521)

Bonds of each atom but hydrogen, with their lengths:
C1: C2 1.332, H9 1.080, H10 1.083
C2: C1 1.332, C3 1.494, H11 1.085
C3: C2 1.494, C4 1.520, H12 1.093, H13 1.094
C4: C3 1.520, N5 1.274, C6 1.503
N5: C4 1.274, H14 1.021
C6: C4 1.503, C7 1.532, H15 1.090, H16 1.094
C7: C6 1.532, C8 1.523, H17 1.091, H18 1.092
C8: C7 1.523, H19 1.088, H20 1.089, H21 1.089

Double bonds: C1=C2, C4=N5

SMILES: C=CCC(=N)CCC

O1: at (-0.444, -3.284, 0.253)
C2: at (0.564, -2.685, -0.018)
C3: at (0.787, -2.011, -1.358)
C4: at (1.423, -0.669, -1.137)
O5: at (2.434, -0.493, -0.514)
O6: at (0.718, 0.330, -1.725)
C7: at (0.982, 1.649, -1.318)
O8: at (1.204, 2.473, -2.142)
C9: at (0.822, 1.893, 0.166)
C10: at (-0.421, 1.291, 0.718)
C11: at (-1.635, 1.807, 1.026)
C12: at (-2.439, 0.709, 1.479)
C13: at (-1.653, -0.390, 1.404)
O14: at (-0.411, -0.055, 0.944)
H15: at (1.398, -2.597, 0.696)
H16: at (1.501, -2.623, -1.913)
H17: at (-0.148, -1.944, -1.904)
H18: at (0.806, 2.969, 0.306)
H19: at (1.699, 1.486, 0.670)
H20: at (-1.923, 2.840, 0.941)
H21: at (-3.460, 0.737, 1.809)
H22: at (-1.803, -1.431, 1.617)

Bonds of each atom but hydrogen, with their lengths:
O1: C2 1.203
C2: O1 1.203, C3 1.516, H15 1.101
C3: C2 1.516, C4 1.501, H16 1.092, H17 1.085
C4: C3 1.501, O5 1.201, O6 1.357
O5: C4 1.201
O6: C4 1.357, C7 1.405
C7: O6 1.405, O8 1.186, C9 1.512
O8: C7 1.186
C9: C7 1.512, C10 1.487, H18 1.085, H19 1.090
C10: C9 1.487, C11 1.355, O14 1.365
C11: C10 1.355, C12 1.434, H20 1.076
C12: C11 1.434, C13 1.353, H21 1.073
C13: C12 1.353, O14 1.366, H22 1.073
O14: C10 1.365, C13 1.366

Double bonds: O1=C2, C4=O5, C7=O8
Aromatic bonds: C10:C11, C10:O14, C11:C12, C12:C13, C13:O14

SMILES: O=CCC(=O)OC(=O)Cc1ccco1